Tautomeric equilibria (computed, gas phase, 298.15 K, ±2 kJ/mol):

tautomer A             tautomer B             ΔH (A to B) (kJ/mol)  ΔG (A to B) (kJ/mol)
OC=C1CCCC(Cl)N1        O=CC1CCCC(Cl)N1        -25                   -23
OC=C1CCCC(c2ccccc2)N1  O=CC1CCCC(c2ccccc2)N1  -21                   -19